Computed acidities of CC(=O)c1cccc(NCO)c1 (gas phase, 298.15 K, machine-learned potential, ±0.5 kcal/mol)

| ion formed | atom | deprotonation enthalpy (kcal/mol) |
| --- | --- | --- |
| CC(=O)c1cccc([N-]CO)c1 | N | 353.2 |
| CC(=O)c1cccc(NC[O-])c1 | O | 359.3 |
| [CH2-]C(=O)c1cccc(NCO)c1 | C | 361.9 |